Vibrations (computed, gas phase, harmonic)

CS(=O)(=O)CNS(=O)(=O)c1cccc(O)c1, C8H11NO5S2:

Frequencies (harmonic, cm-1): 20, 24, 35, 74, 111, 164, 166, 180, 192, 230, 273, 286, 295, 322, 345, 354, 365, 446, 451, 466, 498, 512, 533, 537, 593, 621, 651, 696, 714, 716, 786, 806, 879, 886, 919, 920, 947, 975, 999, 1006, 1013, 1094, 1116, 1134, 1176, 1178, 1199, 1203, 1211, 1290, 1317, 1347, 1352, 1355, 1378, 1401, 1448, 1460, 1465, 1477, 1483, 1527, 1640, 1652, 3032, 3065, 3138, 3172, 3181, 3188, 3198, 3212, 3218, 3549, 3840
Zero-point energy: 125.4 kcal/mol
Entropy at 298.15 K (vibrations below 60 cm^-1 counted as 60): 528.9 J/(mol K)
Rotational constants (GHz): 0.699, 0.250, 0.224

CS(=O)(=O)c1cccc(S(=O)(=O)NC[N+](=O)[O-])c1, C8H10N2O6S2:

Frequencies (harmonic, cm-1): 16, 29, 41, 53, 65, 102, 117, 132, 192, 216, 227, 238, 255, 276, 317, 324, 357, 363, 416, 431, 465, 469, 506, 518, 537, 557, 580, 603, 612, 677, 698, 719, 768, 808, 827, 840, 896, 935, 966, 976, 981, 1012, 1015, 1064, 1106, 1108, 1142, 1184, 1190, 1198, 1219, 1257, 1304, 1336, 1356, 1356, 1384, 1407, 1414, 1445, 1458, 1461, 1467, 1491, 1501, 1622, 1625, 1633, 3058, 3104, 3166, 3175, 3186, 3200, 3205, 3211, 3220, 3585
Zero-point energy: 124.3 kcal/mol
Entropy at 298.15 K (vibrations below 60 cm^-1 counted as 60): 561.8 J/(mol K)
Rotational constants (GHz): 0.570, 0.254, 0.233

CSCNS(=O)(=O)c1cccc(Br)c1, C8H10BrNO2S2:

Frequencies (harmonic, cm-1): 20, 25, 39, 87, 118, 133, 156, 166, 179, 224, 246, 296, 302, 328, 339, 403, 436, 474, 502, 580, 591, 618, 669, 695, 726, 780, 792, 804, 866, 917, 930, 938, 983, 1003, 1012, 1028, 1088, 1093, 1108, 1135, 1185, 1206, 1235, 1292, 1322, 1329, 1359, 1392, 1438, 1447, 1475, 1492, 1495, 1498, 1617, 1624, 3034, 3053, 3121, 3146, 3157, 3198, 3212, 3217, 3219, 3562
Zero-point energy: 110.3 kcal/mol
Entropy at 298.15 K (vibrations below 60 cm^-1 counted as 60): 519.0 J/(mol K)
Rotational constants (GHz): 0.616, 0.206, 0.177

CSCNS(=O)(=O)c1cccc(F)c1, C8H10FNO2S2:

Frequencies (harmonic, cm-1): 20, 33, 43, 86, 133, 159, 161, 171, 227, 242, 295, 308, 324, 353, 432, 451, 484, 520, 528, 585, 607, 621, 695, 707, 726, 792, 807, 861, 905, 912, 927, 931, 983, 1000, 1017, 1028, 1087, 1090, 1109, 1175, 1200, 1235, 1264, 1298, 1322, 1339, 1359, 1391, 1443, 1466, 1475, 1492, 1495, 1515, 1640, 1646, 3034, 3053, 3121, 3147, 3157, 3201, 3218, 3219, 3223, 3563
Zero-point energy: 111.6 kcal/mol
Entropy at 298.15 K (vibrations below 60 cm^-1 counted as 60): 499.0 J/(mol K)
Rotational constants (GHz): 0.953, 0.292, 0.272